Computed isomers (isolated molecules, 298.15 K)

C7H14O4S (±0.2 kcal/mol):

isomer: enthalpy above the lowest of these (kcal/mol)
CO[C@](O)(CCC(C)=O)[S@@](C)=O: 0.0
CO[C@](O)(CCC(C)=O)[S@](C)=O: 1.8

C5H6ClNO (±0.18 kcal/mol):

N#C[C@H](Cl)C[C@@H]1CO1: 0.0
N#C[C@H](Cl)C[C@H]1CO1: 0.0

C11H14N2O (±0.6 kcal/mol):

CC(=O)Nc1ccc2c(n1)CCCC2: 0.0
O=C(Nc1ccccn1)C1CCCC1: 10.6
N#Cc1cnoc1CC1CCCCC1: 54.1
CC(C)(C)c1cc(C#N)ccc1NO: 63.0

C7H10F3NS (±0.2 kcal/mol):

C=C[C@H](S/C=C\CN)C(F)(F)F: 0.0
C=C[C@H](S/C=C/CN)C(F)(F)F: 0.4

C2HClN2O (±0.3 kcal/mol):

Clc1ncno1: 0.0
Clc1cnno1: 15.2

C10H23BNO5PS (±0.3 kcal/mol):

CN(C)[C@]1(S(C)(=O)=O)CC[C@@](B(O)O)(P(C)C)OC1: 0.0
CN(C)[C@]1(S(C)(=O)=O)CC[C@](B(O)O)(P(C)C)OC1: 0.7

C12H12N6O4S (±0.3 kcal/mol):

COC(=O)[C@H]1[C@H](/N=C/c2ncc3nccnc3n2)[C@H]1S(N)(=O)=O: 0.0
COC(=O)[C@H]1[C@H](/N=C\c2ncc3nccnc3n2)[C@@H]1S(N)(=O)=O: 0.7
COC(=O)[C@H]1[C@@H](/N=C/c2ncc3nccnc3n2)[C@@H]1S(N)(=O)=O: 1.1
COC(=O)[C@H]1[C@@H](/N=C/c2ncc3nccnc3n2)[C@H]1S(N)(=O)=O: 2.5

C12H12F3NO2 (±0.3 kcal/mol):

C=C[C@H](N/C=C\Oc1ccccc1)OC(F)(F)F: 0.0
C=C[C@H](N/C=C/Oc1ccccc1)OC(F)(F)F: 3.3